Conformers, calculated (gas phase, atoms numbered as in the SMILES, hydrogens last, from a machine-learned potential, ±0.4 kJ/mol)

CN(C)c1ccc(P(C)C)[nH]1

conformer: shape | ΔE (kJ/mol)
1: C1-N2-C4-C5 121°; C6-C7-P8-C9 48° | 0.00
2: C1-N2-C4-C5 120°; C6-C7-P8-C9 -44° | 0.03
3: C1-N2-C4-C5 5°; C6-C7-P8-C9 -137° | 0.56

COC(=O)c1ccc(-c2ccc(Cl)cc2)[nH]1

1: C1-O2-C3-O4 0°; O2-C3-C5-C6 -1°; C7-C8-C9-C10 155° | 0.00
2: C1-O2-C3-O4 0°; O2-C3-C5-C6 178°; C7-C8-C9-C10 -26° | 5.18

COC(=O)c1ccc(B(O)O)[nH]1

1: C1-O2-C3-O4 0°; O2-C3-C5-C6 0°; C7-C8-B9-O10 1°; C8-B9-O10-H18 0°; C8-B9-O11-H19 -180° | 0.00
2: C1-O2-C3-O4 0°; O2-C3-C5-C6 -180°; C7-C8-B9-O10 180°; C8-B9-O10-H18 180°; C8-B9-O11-H19 0° | 3.59
3: C1-O2-C3-O4 0°; O2-C3-C5-C6 0°; C7-C8-B9-O10 0°; C8-B9-O10-H18 -180°; C8-B9-O11-H19 -180° | 11.60

COC(=O)c1ccc([S@](C)=O)[nH]1

1: C1-O2-C3-O4 1°; O2-C3-C5-C6 1°; C7-C8-S9-C10 -78° | 0.00
2: C1-O2-C3-O4 -1°; O2-C3-C5-C6 -179°; C7-C8-S9-C10 -76° | 2.15
3: C1-O2-C3-O4 0°; O2-C3-C5-C6 0°; C7-C8-S9-C10 92° | 11.50
4: C1-O2-C3-O4 0°; O2-C3-C5-C6 179°; C7-C8-S9-C10 49° | 16.19